# Effects of one substituent, calculated (isolated molecules, 298.15 K, from a machine-learned potential, ±0.5 kcal/mol)

## Bond dissociation enthalpy

substituent: molecule | product | bond dissociation enthalpy (kcal/mol)
- vinyl: C=CCS(=O)(=O)NCC(F)(F)F | [CH2]C=C + O=[S](=O)NCC(F)(F)F | 61.6
- ethynyl: C#CCS(=O)(=O)NCC(F)(F)F | C#C[CH2] + O=[S](=O)NCC(F)(F)F | 61.6
- cyano: N#CCS(=O)(=O)NCC(F)(F)F | [CH2]C#N + O=[S](=O)NCC(F)(F)F | 62.7
- phenyl: O=S(=O)(Cc1ccccc1)NCC(F)(F)F | O=[S](=O)NCC(F)(F)F + [CH2]c1ccccc1 | 64.6
- formyl: O=CCS(=O)(=O)NCC(F)(F)F | [CH2]C=O + O=[S](=O)NCC(F)(F)F | 64.6
- dimethylamino: CN(C)CS(=O)(=O)NCC(F)(F)F | [CH2]N(C)C + O=[S](=O)NCC(F)(F)F | 66.9
- nitro: O=[N+]([O-])CS(=O)(=O)NCC(F)(F)F | [CH2][N+](=O)[O-] + O=[S](=O)NCC(F)(F)F | 67.2
- acetyl: CC(=O)CS(=O)(=O)NCC(F)(F)F | [CH2]C(C)=O + O=[S](=O)NCC(F)(F)F | 67.9
- methylthio: CSCS(=O)(=O)NCC(F)(F)F | [CH2]SC + O=[S](=O)NCC(F)(F)F | 68.0
- carboxy: O=C(O)CS(=O)(=O)NCC(F)(F)F | [CH2]C(=O)O + O=[S](=O)NCC(F)(F)F | 68.5
- mercapto: O=S(=O)(CS)NCC(F)(F)F | O=[S](=O)NCC(F)(F)F + [CH2]S | 68.5
- chloro: O=S(=O)(CCl)NCC(F)(F)F | O=[S](=O)NCC(F)(F)F + [CH2]Cl | 68.9
- methoxy: COCS(=O)(=O)NCC(F)(F)F | [CH2]OC + O=[S](=O)NCC(F)(F)F | 69.1
- methoxycarbonyl: COC(=O)CS(=O)(=O)NCC(F)(F)F | [CH2]C(=O)OC + O=[S](=O)NCC(F)(F)F | 69.4
- acetamido: CC(=O)NCS(=O)(=O)NCC(F)(F)F | [CH2]NC(C)=O + O=[S](=O)NCC(F)(F)F | 69.6
- acetoxy: CC(=O)OCS(=O)(=O)NCC(F)(F)F | [CH2]OC(C)=O + O=[S](=O)NCC(F)(F)F | 69.9
- fluoro: O=S(=O)(CF)NCC(F)(F)F | O=[S](=O)NCC(F)(F)F + [CH2]F | 69.9
- amino: NCS(=O)(=O)NCC(F)(F)F | [CH2]N + O=[S](=O)NCC(F)(F)F | 70.3
- bromo: O=S(=O)(CBr)NCC(F)(F)F | O=[S](=O)NCC(F)(F)F + [CH2]Br | 70.4
- carbamoyl: NC(=O)CS(=O)(=O)NCC(F)(F)F | [CH2]C(N)=O + O=[S](=O)NCC(F)(F)F | 70.9
- trifluoromethyl: O=S(=O)(CC(F)(F)F)NCC(F)(F)F | O=[S](=O)NCC(F)(F)F + [CH2]C(F)(F)F | 71.1
- hydroxy: O=S(=O)(CO)NCC(F)(F)F | O=[S](=O)NCC(F)(F)F + [CH2]O | 71.5
- cyclopropyl: O=S(=O)(CC1CC1)NCC(F)(F)F | O=[S](=O)NCC(F)(F)F + [CH2]C1CC1 | 72.9
- methylsulfonyl: CS(=O)(=O)CS(=O)(=O)NCC(F)(F)F | [CH2]S(C)(=O)=O + O=[S](=O)NCC(F)(F)F | 74.6
- tert-butyl: CC(C)(C)CS(=O)(=O)NCC(F)(F)F | [CH2]C(C)(C)C + O=[S](=O)NCC(F)(F)F | 74.8
- methyl: CCS(=O)(=O)NCC(F)(F)F | [CH2]C + O=[S](=O)NCC(F)(F)F | 75.5
- isopropyl: CC(C)CS(=O)(=O)NCC(F)(F)F | [CH2]C(C)C + O=[S](=O)NCC(F)(F)F | 75.5
- H: CS(=O)(=O)NCC(F)(F)F | [CH3] + O=[S](=O)NCC(F)(F)F | 75.6
- ethyl: CCCS(=O)(=O)NCC(F)(F)F | [CH2]CC + O=[S](=O)NCC(F)(F)F | 75.8
- aminomethyl: NCCS(=O)(=O)NCC(F)(F)F | [CH2]CN + O=[S](=O)NCC(F)(F)F | 76.9
- hydroxymethyl: O=S(=O)(CCO)NCC(F)(F)F | O=[S](=O)NCC(F)(F)F + [CH2]CO | 77.3
- benzyl: O=S(=O)(CCc1ccccc1)NCC(F)(F)F | O=[S](=O)NCC(F)(F)F + [CH2]Cc1ccccc1 | 78.0

## Deprotonation enthalpy

substituent: molecule | product | deprotonation enthalpy (kcal/mol)
- acetamido: CC(=O)NCOC(=O)OCC=O | CC(=O)NCOC(=O)O[CH-]C=O | 350.1
- oxiranyl: O=CCOC(=O)OCC1CO1 | O=C[CH-]OC(=O)OCC1CO1 | 351.7
- chloro: O=CCOC(=O)OCCl | O=C[CH-]OC(=O)OCCl | 352.3
- tert-butyl: CC(C)(C)COC(=O)OCC=O | CC(C)(C)COC(=O)O[CH-]C=O | 353.6
- benzyl: O=CCOC(=O)OCCc1ccccc1 | O=C[CH-]OC(=O)OCCc1ccccc1 | 354.6
- propynyl: CC#CCOC(=O)OCC=O | CC#CCOC(=O)O[CH-]C=O | 355.9
- H: COC(=O)OCC=O | COC(=O)O[CH-]C=O | 357.1

substituent: molecule | product | deprotonation enthalpy (kcal/mol)
- nitro: O=[N+]([O-])C1CCCCO1 | O=[N+]([O-])[C-]1CCCCO1 | 360.4
- formyl: O=CC1CCCCO1 | O=C[C-]1CCCCO1 | 364.9
- acetyl: CC(=O)C1CCCCO1 | CC(=O)[C-]1CCCCO1 | 368.1
- carboxy: O=C(O)C1CCCCO1 | O=C(O)[C-]1CCCCO1 | 370.7
- methylsulfonyl: CS(=O)(=O)C1CCCCO1 | CS(=O)(=O)[C-]1CCCCO1 | 372.0
- methoxycarbonyl: COC(=O)C1CCCCO1 | COC(=O)[C-]1CCCCO1 | 372.3
- cyano: N#CC1CCCCO1 | N#C[C-]1CCCCO1 | 376.3
- carbamoyl: NC(=O)C1CCCCO1 | NC(=O)[C-]1CCCCO1 | 377.4